# Computed enthalpies of homolysis (gas phase, 298.15 K, some bonds left out, machine-learned potential, ±3 kJ/mol)

## COC(Br)(NC(=O)c1nnon1)c1cnnnc1CO

bond: radicals formed; enthalpy of homolysis (kJ/mol)
- N-H: COC(Br)([N]C(=O)c1nnon1)c1cnnnc1CO + [H] (hydrogen atom); 472.5
- C-H: COC(Br)(NC(=O)c1nnon1)c1[c]nnnc1CO + [H] (hydrogen atom); 456.9
- C-C: COC(Br)(N[C]=O)c1cnnnc1CO + [c]1nnon1; 456.8
- O-H: COC(Br)(NC(=O)c1nnon1)c1cnnnc1C[O] + [H] (hydrogen atom); 451.0
- C-H: [CH2]OC(Br)(NC(=O)c1nnon1)c1cnnnc1CO + [H] (hydrogen atom); 417.9
- C-C: COC(Br)(NC(=O)c1nnon1)c1[c]nnnc1 + [CH2]O; 407.7
- C-C: CO[C](Br)NC(=O)c1nnon1 + OCc1[c]cnnn1; 394.3
- C-O: [CH2]c1nnncc1C(Br)(NC(=O)c1nnon1)OC + [OH] (hydroxyl radical); 358.6
- C-N: CO[C](Br)c1cnnnc1CO + [NH]C(=O)c1nnon1; 353.1
- C-H: COC(Br)(NC(=O)c1nnon1)c1cnnnc1[CH]O + [H] (hydrogen atom); 330.1
- C-O: C[O] (methoxy radical) + O=C(N[C](Br)c1cnnnc1CO)c1nnon1; 326.8
- C-Br: CO[C](NC(=O)c1nnon1)c1cnnnc1CO + [Br] (bromine atom); 214.1

## C=C(CC[Si](C)(CC=O)C1OCC1SC)C(C)(C)C

- C-H: [CH]=C(CC[Si](C)(CC=O)C1OCC1SC)C(C)(C)C + [H] (hydrogen atom); 462.9
- C-H: [CH2]C(C)(C)C(=C)CC[Si](C)(CC=O)C1OCC1SC + [H] (hydrogen atom); 428.4
- C-H: [CH2][Si](CC=O)(CCC(=C)C(C)(C)C)C1OCC1SC + [H] (hydrogen atom); 423.1
- C-H: C=C(C[CH][Si](C)(CC=O)C1OCC1SC)C(C)(C)C + [H] (hydrogen atom); 405.1
- C-H: C=C(CC[Si](C)(CC=O)C1O[CH]C1SC)C(C)(C)C + [H] (hydrogen atom); 398.8
- C-H: C=C(CC[Si](C)([CH]C=O)C1OCC1SC)C(C)(C)C + [H] (hydrogen atom); 396.2
- C-H: [CH2]SC1COC1[Si](C)(CC=O)CCC(=C)C(C)(C)C + [H] (hydrogen atom); 392.2
- C-C: C=[C]CC[Si](C)(CC=O)C1OCC1SC + C[C](C)C (tert-butyl radical); 391.4
- C-C: C=[C]C(C)(C)C + [CH2]C[Si](C)(CC=O)C1OCC1SC; 391.3
- C-H: C=C(CC[Si](C)(CC=O)C1OC[C]1SC)C(C)(C)C + [H] (hydrogen atom); 388.7
- C-Si: C=C(CC[Si](CC=O)C1OCC1SC)C(C)(C)C + [CH3] (methyl radical); 384.0
- C-Si: [CH2]CC(=C)C(C)(C)C + CSC1COC1[Si](C)CC=O; 377.2
- C-H: C=C(CC[Si](C)(C[C]=O)C1OCC1SC)C(C)(C)C + [H] (hydrogen atom); 374.1
- C-H: C=C(CC[Si](C)(CC=O)[C]1OCC1SC)C(C)(C)C + [H] (hydrogen atom); 371.8
- C-Si: C=C(CC[Si](C)C1OCC1SC)C(C)(C)C + [CH2]C=O; 365.5
- C-C: [CH2][Si](C)(CCC(=C)C(C)(C)C)C1OCC1SC + [CH]=O (formyl radical); 356.0
- C-Si: C=C(CC[Si](C)CC=O)C(C)(C)C + CSC1[CH]OC1; 351.3
- C-H: C=C([CH]C[Si](C)(CC=O)C1OCC1SC)C(C)(C)C + [H] (hydrogen atom); 350.6
- C-C: C=C(CC[Si](C)(CC=O)C1OCC1SC)[C](C)C + [CH3] (methyl radical); 312.1
- C-S: C=C(CC[Si](C)(CC=O)C1[CH]CO1)C(C)(C)C + C[S]; 306.8
- C-C: [CH2]C(=C)C(C)(C)C + [CH2][Si](C)(CC=O)C1OCC1SC; 306.4
- C-S: C=C(CC[Si](C)(CC=O)C1OCC1[S])C(C)(C)C + [CH3] (methyl radical); 306.1

## NCC#CCC(F)(F)F

- C-F: NCC#CC[C](F)F + [F] (fluorine atom); 534.6
- C-C: [C]#CCN + [CH2]C(F)(F)F; 523.3
- C-C: [CH2]N + [C]#CCC(F)(F)F; 493.1
- N-H: [NH]CC#CCC(F)(F)F + [H] (hydrogen atom); 424.7
- C-H: NCC#C[CH]C(F)(F)F + [H] (hydrogen atom); 382.4
- C-C: [CH2]C#CCN + F[C](F)F; 367.3
- C-H: N[CH]C#CCC(F)(F)F + [H] (hydrogen atom); 341.5
- C-N: [NH2] (amino radical) + [CH2]C#CCC(F)(F)F; 310.0